Enthalpies of isomers (calculated, gas phase, 298.15 K, machine-learned potential, ±0.3 kcal/mol):

C9H13NO2:

isomer	relative enthalpy (kcal/mol)
COC(=O)[C@@H]1CCCC[C@@H]1C#N	0.8
COC(=O)[C@@H]1CCCC[C@H]1C#N	0.0

C15H27FN4O3:

isomer	relative enthalpy (kcal/mol)
O/N=C/CO/N=C\[C@@]1(CCC[C@H]2CCCC[C@]2(O)F)CCNN1	7.8
O/N=C/CO/N=C/[C@@]1(CCC[C@H]2CCCC[C@]2(O)F)CCNN1	5.1
O/N=C/CO/N=C/[C@@]1(CCC[C@@H]2CCCC[C@]2(O)F)CCNN1	3.0
O/N=C/CO/N=C/[C@@]1(CCC[C@H]2CCCC[C@@]2(O)F)CCNN1	0.0

C13H23BClN3O6:

isomer	relative enthalpy (kcal/mol)
C=C[C@@]1(O)OC[C@](Cl)(OCCB(O)O)[C@@H](/N=N/[C@H]2CCCCN2)O1	2.0
C=C[C@@]1(O)OC[C@](Cl)(OCCB(O)O)[C@@H](/N=N/[C@@H]2CCCCN2)O1	1.1
C=C[C@@]1(O)OC[C@@](Cl)(OCCB(O)O)[C@H](/N=N/[C@H]2CCCCN2)O1	0.0